Bond strengths, calculated (gas phase, 298.15 K, some bonds left out, from a machine-learned potential, ±2 kJ/mol):

**CC(C)(C)CC(=O)OCc1ccccc1**

bond: radicals formed, bond dissociation enthalpy (kJ/mol)
C-C: [CH3] + C[C](C)CC(=O)OCc1ccccc1, 364
C-C: C[C](C)C + [CH2]C(=O)OCc1ccccc1, 351
C-C: [CH2]C(C)(C)C + O=[C]OCc1ccccc1, 395
C-O: CC(C)(C)C[C]=O + [O]Cc1ccccc1, 420
C-O: CC(C)(C)CC([O])=O + [CH2]c1ccccc1, 321
C-C: [CH2]OC(=O)CC(C)(C)C + [c]1ccccc1, 429
C-H: [CH2]C(C)(C)CC(=O)OCc1ccccc1 + [H], 430
C-H: CC(C)(C)[CH]C(=O)OCc1ccccc1 + [H], 400
C-H: CC(C)(C)CC(=O)O[CH]c1ccccc1 + [H], 363
C-H: CC(C)(C)CC(=O)OCc1[c]cccc1 + [H], 472
C-H: CC(C)(C)CC(=O)OCc1c[c]ccc1 + [H], 471
C-H: CC(C)(C)CC(=O)OCc1cc[c]cc1 + [H], 472

**CS(=O)(=O)CNC(=O)OC[N+](=O)[O-]**

C-S: [CH3] + O=C(NC[S](=O)=O)OC[N+](=O)[O-], 310
C-S: C[S](=O)=O + [CH2]NC(=O)OC[N+](=O)[O-], 280
C-N: [CH2]S(C)(=O)=O + [NH]C(=O)OC[N+](=O)[O-], 425
C-N: CS(=O)(=O)C[NH] + O=[C]OC[N+](=O)[O-], 450
C-O: CS(=O)(=O)CN[C]=O + [O]C[N+](=O)[O-], 423
C-O: CS(=O)(=O)CNC([O])=O + [CH2][N+](=O)[O-], 379
C-H: [CH2]S(=O)(=O)CNC(=O)OC[N+](=O)[O-] + [H], 440
C-H: CS(=O)(=O)[CH]NC(=O)OC[N+](=O)[O-] + [H], 400
N-H: CS(=O)(=O)C[N]C(=O)OC[N+](=O)[O-] + [H], 476
C-H: CS(=O)(=O)CNC(=O)O[CH][N+](=O)[O-] + [H], 418
C-N: [CH2]OC(=O)NCS(C)(=O)=O + O=[N+][O-], 252

**CC(C)c1ccc(C2CC2)o1**

C-C: [CH3] + C[CH]c1ccc(C2CC2)o1, 308
C-C: C[CH]C + [c]1ccc(C2CC2)o1, 461
C-C: CC(C)c1cc[c]o1 + [CH]1CC1, 506
C-H: [CH2]C(C)c1ccc(C2CC2)o1 + [H], 430
C-H: C[C](C)c1ccc(C2CC2)o1 + [H], 346
C-H: CC(C)c1[c]cc(C2CC2)o1 + [H], 500
C-H: CC(C)c1c[c]c(C2CC2)o1 + [H], 500
C-H: CC(C)c1ccc([C]2CC2)o1 + [H], 399
C-H: CC(C)c1ccc(C2[CH]C2)o1 + [H], 457

**CC(=O)NC=CC=[N+]=[N-]**

C-C: [CH3] + [N-]=[N+]=CC=CN[C]=O, 374
C-N: C[C]=O + [N-]=[N+]=CC=C[NH], 295
C-N: CC([NH])=O + [CH]=CC=[N+]=[N-], 460
C-C: [CH]=CNC(C)=O + [CH]=[N+]=[N-], 428
C-H: [CH2]C(=O)NC=CC=[N+]=[N-] + [H], 409
N-H: CC(=O)[N]C=CC=[N+]=[N-] + [H], 343
C-H: CC(=O)N[C]=CC=[N+]=[N-] + [H], 462
C-H: CC(=O)NC=[C]C=[N+]=[N-] + [H], 397
C-H: CC(=O)NC=C[C]=[N+]=[N-] + [H], 356

**CC(C)(C)c1cc2ccc(C#N)cc2o1**

C-C: [CH3] + C[C](C)c1cc2ccc(C#N)cc2o1, 304
C-C: C[C](C)C + N#Cc1ccc2c[c]oc2c1, 465
C-C: CC(C)(C)c1cc2cc[c]cc2o1 + [C]#N, 563
C-H: [CH2]C(C)(C)c1cc2ccc(C#N)cc2o1 + [H], 431
C-H: CC(C)(C)c1[c]c2ccc(C#N)cc2o1 + [H], 503
C-H: CC(C)(C)c1cc2[c]cc(C#N)cc2o1 + [H], 477
C-H: CC(C)(C)c1cc2c[c]c(C#N)cc2o1 + [H], 481
C-H: CC(C)(C)c1cc2ccc(C#N)[c]c2o1 + [H], 488

**CCC(=NC)B(O)O**

C-C: [CH3] + [CH2]C(=NC)B(O)O, 323
C-C: [CH2]C + CN=[C]B(O)O, 348
C-N: CCC(=[N])B(O)O + [CH3], 295
C-B: CC[C]=NC + O[B]O, 418
B-O: CCC([B]O)=NC + [OH], 636
C-H: [CH2]CC(=NC)B(O)O + [H], 424
C-H: C[CH]C(=NC)B(O)O + [H], 365
C-H: [CH2]N=C(CC)B(O)O + [H], 357
O-H: CCC(=NC)B([O])O + [H], 471

**CCC1CCC(N(C)C)CC1CCO**

C-C: [CH3] + [CH2]C1CCC(N(C)C)CC1CCO, 372
C-C: [CH2]C + CN(C)C1CC[CH]C(CCO)C1, 362
C-N: CCC1CC[CH]CC1CCO + C[N]C, 326
C-N: CCC1CCC([N]C)CC1CCO + [CH3], 322
C-C: CCC1[CH]CC(N(C)C)CC1 + [CH2]CO, 364
C-C: [CH2]C1CC(N(C)C)CCC1CC + [CH2]O, 358
C-O: [CH2]CC1CC(N(C)C)CCC1CC + [OH], 393
C-H: C[CH]C1CCC(N(C)C)CC1CCO + [H], 409
C-H: CC[C]1CCC(N(C)C)CC1CCO + [H], 408
C-H: CCC1[CH]CC(N(C)C)CC1CCO + [H], 414
C-H: CCC1C[CH]C(N(C)C)CC1CCO + [H], 414
C-H: CCC1CC[C](N(C)C)CC1CCO + [H], 389
C-H: [CH2]N(C)C1CCC(CC)C(CCO)C1 + [H], 383
C-H: CCC1CCC(N(C)C)[CH]C1CCO + [H], 414
C-H: CCC1CCC(N(C)C)C[C]1CCO + [H], 406
C-H: CCC1CCC(N(C)C)CC1[CH]CO + [H], 417
C-H: CCC1CCC(N(C)C)CC1C[CH]O + [H], 397
O-H: CCC1CCC(N(C)C)CC1CC[O] + [H], 438

**CC(=O)Oc1ccc(N)o1**

C-C: [CH3] + Nc1ccc(O[C]=O)o1, 395
C-O: C[C]=O + Nc1ccc([O])o1, 198
C-O: CC([O])=O + Nc1cc[c]o1, 443
C-N: CC(=O)Oc1cc[c]o1 + [NH2], 465
C-H: [CH2]C(=O)Oc1ccc(N)o1 + [H], 410
C-H: CC(=O)Oc1[c]cc(N)o1 + [H], 506
C-H: CC(=O)Oc1c[c]c(N)o1 + [H], 504
N-H: CC(=O)Oc1ccc([NH])o1 + [H], 320